# Calculated conformers (isolated molecules, atoms numbered as in the SMILES, hydrogens last, ±0.1 kcal/mol)

## O=S(=O)(Nc1cnoc1)[C@@H]1CCC[C@@H]2CCC[C@H]21

conformer: shape | energy above the lowest (kcal/mol)
1: O1-S2-N4-C5 -51°; S2-N4-C5-C6 -138°; O1-S2-C10-C11 -53°; S2 on C10 equatorial; C15 on C14 equatorial; C17 on C18 equatorial | 0.00
2: O1-S2-N4-C5 55°; S2-N4-C5-C6 131°; O1-S2-C10-C11 -167°; S2 on C10 equatorial; C15 on C14 equatorial; C17 on C18 equatorial | 0.37
3: O1-S2-N4-C5 -153°; S2-N4-C5-C6 -132°; O1-S2-C10-C11 -42°; S2 on C10 equatorial; C15 on C14 equatorial; C17 on C18 equatorial | 0.40
4: O1-S2-N4-C5 -21°; S2-N4-C5-C6 -145°; O1-S2-C10-C11 63°; S2 on C10 equatorial; C15 on C14 equatorial; C17 on C18 equatorial | 0.83
5: O1-S2-N4-C5 22°; S2-N4-C5-C6 146°; O1-S2-C10-C11 -49°; S2 on C10 equatorial; C15 on C14 equatorial; C17 on C18 equatorial | 1.14

## O=S(=O)(Nc1cnoc1)[C@@H]1CCC[C@H]2CCC[C@@H]21

1: O1-S2-N4-C5 178°; S2-N4-C5-C6 -132°; O1-S2-C10-C11 89°; S2 on C10 axial; C15 on C14 equatorial; C17 on C18 equatorial | 0.00
2: O1-S2-N4-C5 53°; S2-N4-C5-C6 -56°; O1-S2-C10-C11 -163°; S2 on C10 axial; C15 on C14 equatorial; C17 on C18 equatorial | 0.80
3: O1-S2-N4-C5 6°; S2-N4-C5-C6 145°; O1-S2-C10-C11 86°; S2 on C10 axial; C15 on C14 equatorial; C17 on C18 equatorial | 1.58
4: O1-S2-N4-C5 153°; S2-N4-C5-C6 148°; O1-S2-C10-C11 -164°; S2 on C10 axial; C15 on C14 equatorial; C17 on C18 equatorial | 2.50
5: O1-S2-N4-C5 -27°; S2-N4-C5-C6 56°; O1-S2-C10-C11 86°; S2 on C10 axial; C15 on C14 equatorial; C17 on C18 equatorial | 3.37

## O=S(=O)(Nc1cnoc1)c1c[nH]cn1

1: O1-S2-N4-C5 -171°; S2-N4-C5-C6 102°; O1-S2-C10-C11 -123° | 0.00
2: O1-S2-N4-C5 -173°; S2-N4-C5-C6 -74°; O1-S2-C10-C11 -122° | 0.16

## O=S(=O)(Nc1cnsc1)[C@@H]1CCCc2nnsc2CC1

1: O1-S2-N4-C5 -173°; S2-N4-C5-C6 139°; O1-S2-C10-C11 53° | 0.00
2: O1-S2-N4-C5 -57°; S2-N4-C5-C6 -133°; O1-S2-C10-C11 -57° | 0.66
3: O1-S2-N4-C5 -27°; S2-N4-C5-C6 -143°; O1-S2-C10-C11 57° | 1.42
4: O1-S2-N4-C5 63°; S2-N4-C5-C6 132°; O1-S2-C10-C11 -175° | 1.59
5: O1-S2-N4-C5 150°; S2-N4-C5-C6 179°; O1-S2-C10-C11 -62° | 1.80

## O=S(=O)(Nc1cnsc1)c1ccc2nncnc2c1

1: O1-S2-N4-C5 55°; S2-N4-C5-C6 116°; O1-S2-C10-C11 162° | 0.00
2: O1-S2-N4-C5 -54°; S2-N4-C5-C6 -124°; O1-S2-C10-C11 -162° | 0.01
3: O1-S2-N4-C5 -51°; S2-N4-C5-C6 -116°; O1-S2-C10-C11 31° | 0.20
4: O1-S2-N4-C5 54°; S2-N4-C5-C6 -67°; O1-S2-C10-C11 162° | 0.44

## O=S(=O)(Nc1cnsc1)c1cnsn1

1: O1-S2-N4-C5 -55°; S2-N4-C5-C6 -117°; O1-S2-C10-C11 -21° | 0.00
2: O1-S2-N4-C5 -172°; S2-N4-C5-C6 120°; O1-S2-C10-C11 -118° | 0.01
3: O1-S2-N4-C5 56°; S2-N4-C5-C6 123°; O1-S2-C10-C11 18° | 0.01
4: O1-S2-N4-C5 53°; S2-N4-C5-C6 -71°; O1-S2-C10-C11 17° | 0.33
5: O1-S2-N4-C5 18°; S2-N4-C5-C6 40°; O1-S2-C10-C11 132° | 3.02